Conformers, computed (isolated molecules, atoms numbered as in the SMILES, hydrogens last, ±0.1 kcal/mol)

C=CCc1ccc(OC(F)(F)F)s1:

| conformer | shape | ΔE (kcal/mol) |
| --- | --- | --- |
| 1 | C1-C2-C3-C4 117°; C2-C3-C4-C5 -27°; C6-C7-O8-C9 -81°; C7-O8-C9-F10 -57° | 0.00 |
| 2 | C1-C2-C3-C4 -121°; C2-C3-C4-C5 -128°; C6-C7-O8-C9 14°; C7-O8-C9-F10 56° | 0.74 |
| 3 | C1-C2-C3-C4 5°; C2-C3-C4-C5 -99°; C6-C7-O8-C9 2°; C7-O8-C9-F10 179° | 1.06 |
| 4 | C1-C2-C3-C4 -117°; C2-C3-C4-C5 26°; C6-C7-O8-C9 -7°; C7-O8-C9-F10 63° | 1.14 |
| 5 | C1-C2-C3-C4 120°; C2-C3-C4-C5 -79°; C6-C7-O8-C9 -1°; C7-O8-C9-F10 61° | 1.72 |

C=CCc1ccc(P(C)C)s1:

| conformer | shape | ΔE (kcal/mol) |
| --- | --- | --- |
| 1 | C1-C2-C3-C4 -121°; C2-C3-C4-C5 -128°; C6-C7-P8-C9 -133° | 0.00 |
| 2 | C1-C2-C3-C4 3°; C2-C3-C4-C5 -93°; C6-C7-P8-C9 -128° | 0.13 |
| 3 | C1-C2-C3-C4 -120°; C2-C3-C4-C5 62°; C6-C7-P8-C9 -126° | 0.58 |
| 4 | C1-C2-C3-C4 -121°; C2-C3-C4-C5 73°; C6-C7-P8-C9 -137° | 0.65 |
| 5 | C1-C2-C3-C4 -118°; C2-C3-C4-C5 33°; C6-C7-P8-C9 -51° | 1.67 |

C=CCc1ccc([S@](C)=O)s1:

| conformer | shape | ΔE (kcal/mol) |
| --- | --- | --- |
| 1 | C1-C2-C3-C4 119°; C2-C3-C4-C5 130°; C6-C7-S8-C9 113° | 0.00 |
| 2 | C1-C2-C3-C4 -119°; C2-C3-C4-C5 -128°; C6-C7-S8-C9 116° | 0.04 |
| 3 | C1-C2-C3-C4 4°; C2-C3-C4-C5 -94°; C6-C7-S8-C9 116° | 0.25 |
| 4 | C1-C2-C3-C4 -116°; C2-C3-C4-C5 28°; C6-C7-S8-C9 112° | 0.35 |
| 5 | C1-C2-C3-C4 115°; C2-C3-C4-C5 -28°; C6-C7-S8-C9 113° | 0.38 |

C=Cc1ccc(-c2ccc(C#N)cc2)s1:

| conformer | shape | ΔE (kcal/mol) |
| --- | --- | --- |
| 1 | C1-C2-C3-C4 179°; C5-C6-C7-C8 0° | 0.00 |
| 2 | C1-C2-C3-C4 0°; C5-C6-C7-C8 -179° | 1.20 |

C=Cc1ccc(-c2ccc(F)cc2)s1:

| conformer | shape | ΔE (kcal/mol) |
| --- | --- | --- |
| 1 | C1-C2-C3-C4 180°; C5-C6-C7-C8 0° | 0.00 |
| 2 | C1-C2-C3-C4 -1°; C5-C6-C7-C8 0° | 1.28 |

C=Cc1ccc(C(=C)C)s1:

| conformer | shape | ΔE (kcal/mol) |
| --- | --- | --- |
| 1 | C1-C2-C3-C4 180°; C5-C6-C7-C8 -25° | 0.00 |
| 2 | C1-C2-C3-C4 -1°; C5-C6-C7-C8 -23° | 1.19 |